Computed enthalpies of homolysis (isolated molecules, 298.15 K, ±1.9 kJ/mol)

CSCB(C)C

bond,radicals formed,enthalpy of homolysis (kJ/mol)
C-S,C[S] + [CH2]B(C)C,286
C-S,[CH3] + CB(C)C[S],306
C-H,CS[CH]B(C)C + [H],340
C-H,[CH2]SCB(C)C + [H],396
C-B,[CH2]SC + C[B]C,403
C-H,[CH2]B(C)CSC + [H],404
C-B,C[B]CSC + [CH3],438

CCOCOCCCO

bond,radicals formed,enthalpy of homolysis (kJ/mol)
C-O,[CH2]C + [O]COCCCO,359
C-O,CCOC[O] + [CH2]CCO,365
C-C,[CH3] + [CH2]OCOCCCO,370
C-C,[CH2]COCOCC + [CH2]O,372
C-C,[CH2]OCOCC + [CH2]CO,373
C-O,CC[O] + [CH2]OCCCO,374
C-O,[CH2]OCC + [O]CCCO,375
C-H,CCOCOCC[CH]O + [H],392
C-O,[CH2]CCOCOCC + [OH],401
C-H,C[CH]OCOCCCO + [H],401
C-H,CCOCO[CH]CCO + [H],404
C-H,CCO[CH]OCCCO + [H],407
C-H,CCOCOC[CH]CO + [H],422
C-H,[CH2]COCOCCCO + [H],428
O-H,CCOCOCCC[O] + [H],442

CCC#CCC(C)C

bond,radicals formed,enthalpy of homolysis (kJ/mol)
C-C,[CH2]C#CCC + C[CH]C,322
C-C,[CH3] + [CH2]C#CCC(C)C,327
C-H,C[CH]C#CCC(C)C + [H],370
C-H,CCC#C[CH]C(C)C + [H],374
C-C,C[CH]CC#CCC + [CH3],375
C-H,CCC#CC[C](C)C + [H],410
C-H,[CH2]C(C)CC#CCC + [H],426
C-H,[CH2]CC#CCC(C)C + [H],428
C-C,[CH2]C + [C]#CCC(C)C,518
C-C,[C]#CCC + [CH2]C(C)C,523

CSC1CCNC1

bond,radicals formed,enthalpy of homolysis (kJ/mol)
C-S,C[S] + [CH]1CCNC1,296
C-S,[CH3] + [S]C1CCNC1,304
C-H,CSC1[CH]NCC1 + [H],375
C-H,CS[C]1CCNC1 + [H],381
C-H,CSC1C[CH]NC1 + [H],381
N-H,CSC1CC[N]C1 + [H],385
C-H,[CH2]SC1CCNC1 + [H],387
C-H,CSC1[CH]CNC1 + [H],402